Calculated electron affinities of radicals (isolated molecules, 298.15 K, from a machine-learned potential, ±0.6 kcal/mol)

radical,anion,electron affinity (kcal/mol)
CCCNC(=O)c1cccc(C[NH])c1,CCCNC(=O)c1cccc(C[NH-])c1,31.4
CC(C)c1cccc(C(=O)N[CH]S(C)(=O)=O)c1,CC(C)c1cccc(C(=O)N[CH-]S(C)(=O)=O)c1,47.5
CCCNC(=O)c1cccc(C[O])c1,CCCNC(=O)c1cccc(C[O-])c1,56.8
[CH2]S(=O)(=O)CNC(=O)c1cccc(C(C)C)c1,[CH2-]S(=O)(=O)CNC(=O)c1cccc(C(C)C)c1,59.7
CC(C)c1cccc(C(=O)NC[O])c1,CC(C)c1cccc(C(=O)NC[O-])c1,62.0
CCC[N]C(=O)c1cccc(C2CC2)c1,CCC[N-]C(=O)c1cccc(C2CC2)c1,66.7
CCC[N]C(=O)c1cccc(C)c1,CCC[N-]C(=O)c1cccc(C)c1,66.7
CCC[N]C(=O)c1cccc(CN)c1,CCC[N-]C(=O)c1cccc(CN)c1,68.2
CC(C)c1cccc(C(=O)[N]CN(C)C)c1,CC(C)c1cccc(C(=O)[N-]CN(C)C)c1,68.9
CCC[N]C(=O)c1cccc(CO)c1,CCC[N-]C(=O)c1cccc(CO)c1,70.1
CCC[N]C(=O)c1cccc(C(=O)OC)c1,CCC[N-]C(=O)c1cccc(C(=O)OC)c1,71.6
CCC[N]C(=O)c1cccc(Cl)c1,CCC[N-]C(=O)c1cccc(Cl)c1,71.8
CCC[N]C(=O)c1cccc(Br)c1,CCC[N-]C(=O)c1cccc(Br)c1,72.5
CCC[N]C(=O)c1cccc(C(F)(F)F)c1,CCC[N-]C(=O)c1cccc(C(F)(F)F)c1,74.1
CC(C)c1cccc(C(=O)[N]CO)c1,CC(C)c1cccc(C(=O)[N-]CO)c1,74.2
CC(C)c1cccc(C(=O)[N]C[N+](=O)[O-])c1,CC(C)c1cccc(C(=O)[N-]C[N+](=O)[O-])c1,84.7
CC(C)c1cccc(C(=O)[N]CS(C)(=O)=O)c1,CC(C)c1cccc(C(=O)[N-]CS(C)(=O)=O)c1,85.6